Reaction enthalpies from bond strengths (computed, isolated molecules, 298.15 K, bond dissociation enthalpies in kJ/mol, ±2 kJ/mol)

O=C(O)CN1CC1 + chloromethane (CCl) -> methane (C) + O=C(O)C(Cl)N1CC1: ΔH -20.1 kJ/mol
  broken: H-C in O=C(O)CN1CC1 360.4, C-Cl in chloromethane (CCl) 349.7
  formed: H-C in methane (C) 438.0, C-Cl in O=C(O)C(Cl)N1CC1 292.2